Bond dissociation enthalpy by substituent (computed, isolated molecules, 298.15 K, ±0.02 eV)

| substituent | molecule | product | bond dissociation enthalpy (eV) |
| --- | --- | --- | --- |
| dimethylphosphino | COC(=O)c1cc(P(C)C)[nH]n1 | COC(=O)C1=N[N]C(P(C)C)=C1 + [H] | 4.484 |
| acetoxy | COC(=O)c1cc(OC(C)=O)[nH]n1 | COC(=O)C1=N[N]C(OC(C)=O)=C1 + [H] | 4.497 |
| isopropyl | COC(=O)c1cc(C(C)C)[nH]n1 | COC(=O)C1=N[N]C(C(C)C)=C1 + [H] | 4.610 |
| methoxymethyl | COCc1cc(C(=O)OC)n[nH]1 | COCC1=CC(C(=O)OC)=N[N]1 + [H] | 4.704 |
| cyano | COC(=O)c1cc(C#N)[nH]n1 | COC(=O)C1=N[N]C(C#N)=C1 + [H] | 4.769 |
| H | COC(=O)c1cc[nH]n1 | COC(=O)C1=N[N]C=C1 + [H] | 4.791 |
| carbamoyl | COC(=O)c1cc(C(N)=O)[nH]n1 | COC(=O)C1=N[N]C(C(N)=O)=C1 + [H] | 4.821 |
| formyl | COC(=O)c1cc(C=O)[nH]n1 | COC(=O)C1=N[N]C(C=O)=C1 + [H] | 4.933 |

| substituent | molecule | product | bond dissociation enthalpy (eV) |
| --- | --- | --- | --- |
| benzyl | BrCCCCCCc1ccccc1 | BrCC[CH]CCCc1ccccc1 + [H] | 4.252 |
| acetoxy | CC(=O)OCCCCCBr | CC(=O)OCC[CH]CCBr + [H] | 4.302 |
| methylthio | CSCCCCCBr | CSCC[CH]CCBr + [H] | 4.303 |
| isopropyl | CC(C)CCCCCBr | CC(C)CC[CH]CCBr + [H] | 4.304 |
| H | CCCCCBr | CC[CH]CCBr + [H] | 4.306 |
| acetyl | CC(=O)CCCCCBr | CC(=O)CC[CH]CCBr + [H] | 4.310 |
| phenyl | BrCCCCCc1ccccc1 | BrCC[CH]CCc1ccccc1 + [H] | 4.314 |
| nitro | O=[N+]([O-])CCCCCBr | O=[N+]([O-])CC[CH]CCBr + [H] | 4.314 |

| substituent | molecule | product | bond dissociation enthalpy (eV) |
| --- | --- | --- | --- |
| 4-chlorophenyl | COC(=O)C(N)Cc1ccc(Cl)cc1 | COC(=O)[CH]N + [CH2]c1ccc(Cl)cc1 | 2.577 |
| ethynyl | C#CCC(N)C(=O)OC | C#C[CH2] + COC(=O)[CH]N | 2.609 |
| amino | COC(=O)C(N)CN | COC(=O)[CH]N + [CH2]N | 2.807 |
| H | COC(=O)C(C)N | COC(=O)[CH]N + [CH3] | 3.088 |
| fluoromethyl | COC(=O)C(N)CCF | COC(=O)[CH]N + [CH2]CF | 3.129 |
| difluoromethyl | COC(=O)C(N)CC(F)F | COC(=O)[CH]N + [CH2]C(F)F | 3.186 |